## Computed bond dissociation enthalpies (gas phase, 298.15 K, ±0.5 kcal/mol)

### COC(=O)C(N)C(N)=O

bond: radicals formed | bond dissociation enthalpy (kcal/mol)
- C-O: [CH3] (methyl radical) + NC(=O)C(N)C([O])=O | 88.9
- C-O: C[O] (methoxy radical) + NC(=O)C(N)[C]=O | 101.4
- C-C: CO[C]=O + N[CH]C(N)=O | 75.2
- C-N: COC(=O)[CH]C(N)=O + [NH2] (amino radical) | 78.6
- C-C: COC(=O)[CH]N + N[C]=O | 68.4
- C-N: COC(=O)C(N)[C]=O + [NH2] (amino radical) | 101.1
- C-H: [CH2]OC(=O)C(N)C(N)=O + [H] (hydrogen atom) | 100.0
- C-H: COC(=O)[C](N)C(N)=O + [H] (hydrogen atom) | 70.9
- N-H: COC(=O)C([NH])C(N)=O + [H] (hydrogen atom) | 101.8
- N-H: COC(=O)C(N)C([NH])=O + [H] (hydrogen atom) | 115.1

### C#CC1=CC(=O)OC1=O

- C-C: [C]#C + O=C1[C]=CC(=O)O1 | 144.5
- C-H: [C]#CC1=CC(=O)OC1=O + [H] (hydrogen atom) | 134.7
- C-H: C#CC1=[C]C(=O)OC1=O + [H] (hydrogen atom) | 119.9